Computed conformers of COC(F)(F)[C@H]1CC[C@]2(O[C@H]3CCCO[C@H]3F)CC[C@H]12 (gas phase, atoms numbered as in the SMILES, hydrogens last, ±0.1 kcal/mol):

| conformer | shape | relative energy (kcal/mol) |
| --- | --- | --- |
| 1 | C1-O2-C3-F4 -54°; O2-C3-C6-C7 -59°; C8-C9-O10-C11 -53°; C9-O10-C11-C12 171°; O10 on C11 equatorial; F17 on C16 axial | 0.00 |
| 2 | C1-O2-C3-F4 -57°; O2-C3-C6-C7 -174°; C8-C9-O10-C11 166°; C9-O10-C11-C12 134°; O10 on C11 equatorial; F17 on C16 axial | 0.17 |
| 3 | C1-O2-C3-F4 -57°; O2-C3-C6-C7 -178°; C8-C9-O10-C11 66°; C9-O10-C11-C12 123°; O10 on C11 equatorial; F17 on C16 axial | 0.28 |
| 4 | C1-O2-C3-F4 -57°; O2-C3-C6-C7 59°; C8-C9-O10-C11 -69°; C9-O10-C11-C12 109°; O10 on C11 equatorial; F17 on C16 axial | 1.06 |